# Conformers, computed (gas phase, atoms numbered as in the SMILES, hydrogens last, ±0.4 kJ/mol)

## Cc1ccc(/C=C/[C@H](O)Oc2ccccc2)cc1

conformer	shape	ΔE (kJ/mol)
1	C4-C5-C6-C7 -176°; C6-C7-C8-O9 -16°; C7-C8-O9-H27 -57°; C7-C8-O10-C11 -161°; C8-O10-C11-C12 -14°	0.00
2	C4-C5-C6-C7 -17°; C6-C7-C8-O9 -21°; C7-C8-O9-H27 -53°; C7-C8-O10-C11 -161°; C8-O10-C11-C12 164°	0.28
3	C4-C5-C6-C7 -6°; C6-C7-C8-O9 -110°; C7-C8-O9-H27 -55°; C7-C8-O10-C11 -162°; C8-O10-C11-C12 166°	3.02
4	C4-C5-C6-C7 14°; C6-C7-C8-O9 119°; C7-C8-O9-H27 -51°; C7-C8-O10-C11 -86°; C8-O10-C11-C12 15°	6.36
5	C4-C5-C6-C7 -164°; C6-C7-C8-O9 123°; C7-C8-O9-H27 177°; C7-C8-O10-C11 -90°; C8-O10-C11-C12 20°	9.02

## Cc1ccc(/C=C\[C@H](O)Oc2ccccc2)cc1

conformer	shape	ΔE (kJ/mol)
1	C4-C5-C6-C7 -147°; C6-C7-C8-O9 -91°; C7-C8-O9-H27 -48°; C7-C8-O10-C11 -162°; C8-O10-C11-C12 -15°	0.00
2	C4-C5-C6-C7 34°; C6-C7-C8-O9 -92°; C7-C8-O9-H27 -47°; C7-C8-O10-C11 -163°; C8-O10-C11-C12 166°	0.09
3	C4-C5-C6-C7 -36°; C6-C7-C8-O9 -140°; C7-C8-O9-H27 -59°; C7-C8-O10-C11 -161°; C8-O10-C11-C12 165°	1.21
4	C4-C5-C6-C7 143°; C6-C7-C8-O9 -138°; C7-C8-O9-H27 -57°; C7-C8-O10-C11 -162°; C8-O10-C11-C12 -13°	1.26
5	C4-C5-C6-C7 -136°; C6-C7-C8-O9 39°; C7-C8-O9-H27 -50°; C7-C8-O10-C11 -159°; C8-O10-C11-C12 165°	7.33

## CC(=O)Cc1ccc(N(C)C)[nH]1

conformer	shape	ΔE (kJ/mol)
1	C1-C2-C4-C5 -103°; C2-C4-C5-C6 125°; C7-C8-N9-C10 -4°	0.00
2	C1-C2-C4-C5 -95°; C2-C4-C5-C6 123°; C7-C8-N9-C10 -121°	0.43
3	C1-C2-C4-C5 -100°; C2-C4-C5-C6 126°; C7-C8-N9-C10 -120°	0.48
4	C1-C2-C4-C5 148°; C2-C4-C5-C6 -141°; C7-C8-N9-C10 -124°; hydrogen bond N12-H···O3 2.16 Å	0.53
5	C1-C2-C4-C5 123°; C2-C4-C5-C6 -133°; C7-C8-N9-C10 1°; hydrogen bond N12-H···O3 2.23 Å	0.56

## CC(C)COC(=O)[C@H](O)Cl

conformer	shape	ΔE (kJ/mol)
1	C1-C2-C4-O5 -180°; C2-C4-O5-C6 81°; C4-O5-C6-O7 5°; O5-C6-C8-O9 -161°; C6-C8-O9-H21 -27°; hydrogen bond O9-H···O7 2.13 Å	0.00
2	C1-C2-C4-O5 174°; C2-C4-O5-C6 172°; C4-O5-C6-O7 3°; O5-C6-C8-O9 -161°; C6-C8-O9-H21 -28°; hydrogen bond O9-H···O7 2.14 Å	1.60
3	C1-C2-C4-O5 59°; C2-C4-O5-C6 101°; C4-O5-C6-O7 4°; O5-C6-C8-O9 -161°; C6-C8-O9-H21 -27°; hydrogen bond O9-H···O7 2.13 Å	2.05
4	C1-C2-C4-O5 -61°; C2-C4-O5-C6 -86°; C4-O5-C6-O7 3°; O5-C6-C8-O9 -160°; C6-C8-O9-H21 -29°; hydrogen bond O9-H···O7 2.15 Å	2.71
5	C1-C2-C4-O5 -64°; C2-C4-O5-C6 173°; C4-O5-C6-O7 3°; O5-C6-C8-O9 -161°; C6-C8-O9-H21 -27°; hydrogen bond O9-H···O7 2.13 Å	2.90

## COc1ccc([C@H]2CC[C@H](C(C)(C)C)C2=O)cc1

conformer	shape	ΔE (kJ/mol)
1	C1-O2-C3-C4 -178°; C5-C6-C7-C8 -65°; C9-C10-C11-C12 -72°	0.00
2	C1-O2-C3-C4 -1°; C5-C6-C7-C8 -73°; C9-C10-C11-C12 -71°	0.36
3	C1-O2-C3-C4 -179°; C5-C6-C7-C8 -2°; C9-C10-C11-C12 167°	0.50
4	C1-O2-C3-C4 1°; C5-C6-C7-C8 171°; C9-C10-C11-C12 -72°	0.77
5	C1-O2-C3-C4 0°; C5-C6-C7-C8 -7°; C9-C10-C11-C12 -58°	8.49

## CCc1cnc2c(OC)cc(Cl)c(CN)c2c1F

conformer	shape	ΔE (kJ/mol)
1	C1-C2-C3-C4 -97°; C6-C7-O8-C9 180°; C11-C13-C14-N15 97°; C13-C14-N15-H31 61°	0.00
2	C1-C2-C3-C4 98°; C6-C7-O8-C9 -179°; C11-C13-C14-N15 -96°; C13-C14-N15-H31 -176°	4.81
3	C1-C2-C3-C4 -98°; C6-C7-O8-C9 -180°; C11-C13-C14-N15 97°; C13-C14-N15-H31 78°	6.08
4	C1-C2-C3-C4 -98°; C6-C7-O8-C9 -53°; C11-C13-C14-N15 -95°; C13-C14-N15-H31 58°	8.77
5	C1-C2-C3-C4 -1°; C6-C7-O8-C9 -180°; C11-C13-C14-N15 -96°; C13-C14-N15-H31 168°	10.23